## Computed enthalpies of isomers (isolated molecules, 298.15 K)

### C9H11N3O2 (±0.01 eV)

| isomer | relative enthalpy (eV) |
| --- | --- |
| O=C(Nc1[nH]ccc1/C=N\O)C1CC1 | 0.184 |
| O=C(Nc1[nH]ccc1/C=N/O)C1CC1 | 0.000 |

### C9H15NO3 (±0.02 eV)

| isomer | relative enthalpy (eV) |
| --- | --- |
| C=CO[C@@H](/C=C\OC(C)=O)N(C)C | 1.387 |
| C=C[C@@H](O/C=C/N(C)C)OC(C)=O | 1.380 |
| C=C[C@@H](NC(C)=O)O/C=C/COC | 1.347 |
| C=CO[C@@H](/C=C\CC(=O)O)N(C)C | 1.030 |
| COC(=O)/C=C/N(C)CCC(C)=O | 0.146 |
| CC(=O)CCN(C)/C=C/CC(=O)O | 0.000 |